## Calculated bond dissociation enthalpies of C[Si](C)(C)n1cncn1 (isolated molecules, 298.15 K, ±0.5 kcal/mol)

bond,radicals formed,bond dissociation enthalpy (kcal/mol)
C-H,C[Si](C)(C)n1[c]ncn1 + [H] (hydrogen atom),117.1
C-H,C[Si](C)(C)n1cn[c]n1 + [H] (hydrogen atom),116.7
N-Si,C[Si](C)C + C1=NC=N[N]1,115.8
C-H,[CH2][Si](C)(C)n1cncn1 + [H] (hydrogen atom),100.2
C-Si,[CH3] (methyl radical) + C[Si](C)n1cncn1,93.6